# Vibrations, calculated (isolated molecules, harmonic)

## O/N=C\c1c(CN[C@H]2CCC[C@@](O)(Br)C2)cnc2snc(Cl)c12, C14H16BrClN4O2S

Frequencies (harmonic, cm-1): 11, 23, 31, 51, 67, 85, 87, 126, 138, 149, 177, 185, 214, 227, 248, 252, 271, 278, 287, 299, 342, 376, 389, 397, 407, 417, 427, 449, 474, 486, 496, 503, 518, 548, 559, 592, 631, 679, 720, 732, 775, 796, 812, 828, 847, 860, 871, 879, 898, 918, 920, 944, 955, 968, 975, 1000, 1039, 1063, 1098, 1104, 1109, 1130, 1160, 1167, 1190, 1205, 1228, 1249, 1280, 1290, 1302, 1312, 1319, 1326, 1337, 1340, 1365, 1371, 1373, 1386, 1387, 1392, 1411, 1422, 1458, 1473, 1487, 1493, 1501, 1503, 1505, 1520, 1593, 1610, 1700, 3009, 3020, 3041, 3044, 3048, 3052, 3057, 3091, 3095, 3103, 3115, 3180, 3191, 3490, 3810, 3824
Zero-point energy: 783 kJ/mol
Entropy at 298.15 K (vibrations below 60 cm^-1 counted as 60): 644.2 J/(mol K)
Rotational constants (GHz): 0.402, 0.074, 0.065

## O/N=C/c1c(O)ccc2ncncc12, C9H7N3O2

Frequencies (harmonic, cm-1): 70, 106, 144, 156, 170, 269, 305, 352, 372, 380, 419, 429, 450, 517, 544, 552, 565, 682, 700, 738, 756, 807, 808, 864, 906, 931, 952, 963, 995, 996, 1040, 1099, 1130, 1188, 1236, 1250, 1304, 1311, 1348, 1378, 1405, 1441, 1459, 1472, 1505, 1538, 1617, 1626, 1647, 1676, 3155, 3181, 3195, 3203, 3219, 3461, 3836
Zero-point energy: 406 kJ/mol
Entropy at 298.15 K (vibrations below 60 cm^-1 counted as 60): 428.6 J/(mol K)
Rotational constants (GHz): 1.244, 0.524, 0.368

## O/N=C/c1c[nH]c(/N=C/[C@H]2CNCOC2)n1, C9H13N5O2

Frequencies (harmonic, cm-1): 21, 42, 54, 65, 105, 119, 146, 180, 200, 266, 290, 345, 390, 399, 403, 422, 426, 457, 472, 526, 574, 595, 671, 680, 734, 778, 792, 810, 840, 887, 913, 935, 963, 970, 987, 1011, 1019, 1033, 1046, 1062, 1106, 1107, 1144, 1186, 1218, 1233, 1253, 1261, 1288, 1315, 1329, 1333, 1360, 1368, 1378, 1406, 1415, 1422, 1440, 1482, 1487, 1500, 1503, 1512, 1544, 1596, 1683, 1685, 2977, 3009, 3017, 3056, 3071, 3103, 3115, 3140, 3149, 3292, 3523, 3668, 3846
Zero-point energy: 617 kJ/mol
Entropy at 298.15 K (vibrations below 60 cm^-1 counted as 60): 511.1 J/(mol K)
Rotational constants (GHz): 1.933, 0.164, 0.155

## O/N=C/c1c[nH]nc1OCc1nnco1, C7H7N5O3

Frequencies (harmonic, cm-1): 28, 36, 48, 77, 109, 121, 149, 197, 279, 298, 327, 382, 390, 414, 418, 472, 573, 652, 658, 701, 706, 726, 830, 844, 862, 883, 955, 961, 963, 967, 988, 994, 1035, 1065, 1086, 1139, 1170, 1240, 1246, 1263, 1289, 1339, 1355, 1406, 1435, 1447, 1502, 1506, 1548, 1560, 1630, 1638, 1688, 3065, 3128, 3142, 3280, 3299, 3698, 3845
Zero-point energy: 413 kJ/mol
Entropy at 298.15 K (vibrations below 60 cm^-1 counted as 60): 485.8 J/(mol K)
Rotational constants (GHz): 0.997, 0.294, 0.236

## O/N=C\c1cc(B(O)O)ccc1O, C7H8BNO4

Frequencies (harmonic, cm-1): 29, 63, 106, 127, 154, 233, 270, 301, 321, 370, 426, 458, 462, 486, 507, 517, 543, 572, 608, 650, 678, 688, 752, 760, 826, 860, 893, 898, 922, 948, 995, 1000, 1031, 1133, 1152, 1188, 1278, 1292, 1326, 1345, 1357, 1393, 1398, 1417, 1469, 1547, 1622, 1661, 1696, 3133, 3163, 3193, 3210, 3606, 3839, 3861, 3900
Zero-point energy: 411 kJ/mol
Entropy at 298.15 K (vibrations below 60 cm^-1 counted as 60): 447.2 J/(mol K)
Rotational constants (GHz): 1.715, 0.437, 0.358

## O/N=C/c1cc(CN[C@]23CCCO[C@H]2CCC3)c2ncncc2c1, C18H22N4O2

Frequencies (harmonic, cm-1): 11, 25, 42, 59, 83, 101, 104, 111, 129, 163, 183, 185, 207, 227, 258, 300, 323, 333, 338, 355, 362, 379, 419, 419, 453, 458, 488, 491, 516, 546, 569, 589, 595, 629, 656, 679, 728, 744, 754, 800, 806, 828, 834, 864, 883, 890, 894, 906, 911, 922, 941, 950, 953, 965, 972, 994, 1002, 1008, 1014, 1039, 1052, 1059, 1072, 1097, 1107, 1112, 1132, 1158, 1170, 1184, 1191, 1209, 1224, 1237, 1243, 1261, 1265, 1276, 1281, 1285, 1300, 1308, 1318, 1318, 1339, 1352, 1360, 1369, 1383, 1388, 1393, 1400, 1413, 1418, 1438, 1461, 1470, 1479, 1487, 1489, 1496, 1509, 1510, 1514, 1523, 1534, 1620, 1626, 1662, 1682, 2977, 2983, 3014, 3019, 3044, 3058, 3062, 3068, 3070, 3086, 3091, 3100, 3104, 3113, 3125, 3126, 3152, 3168, 3186, 3194, 3503, 3840
Zero-point energy: 1015 kJ/mol
Entropy at 298.15 K (vibrations below 60 cm^-1 counted as 60): 619.1 J/(mol K)
Rotational constants (GHz): 0.399, 0.125, 0.101